Tautomeric equilibria (computed, gas phase, 298.15 K, ±0.3 kcal/mol)

| tautomer A | tautomer B | ΔH (A to B) (kcal/mol) | ΔG (A to B) (kcal/mol) |
| --- | --- | --- | --- |
| Nc1ccc(C=C(O)Cl)cc1 | Nc1ccc(CC(=O)Cl)cc1 | -16.0 | -15.9 |
| OB(O)C=C(O)Cl | O=C(Cl)CB(O)O | -13.4 | -14.1 |
| OC(Cl)=CBr | O=C(Cl)CBr | -15.4 | -15.9 |
| OC(Cl)=CC1CO1 | O=C(Cl)CC1CO1 | -14.5 | -15.5 |
| OC(Cl)=CCCl | O=C(Cl)CCCl | -18.4 | -18.1 |
| OC(Cl)=CCF | O=C(Cl)CCF | -18.7 | -19.2 |